Isomers (computed, gas phase, 298.15 K)

C8H13NO2 (±0.5 kcal/mol)

| isomer | relative enthalpy (kcal/mol) |
| --- | --- |
| CC(=O)NC(=O)CC1CCC1 | 0.0 |
| C=CC/C(CCC(=O)O)=N\C | 12.1 |
| CN(C)C/C=C/C(=O)CC=O | 36.6 |

C12H14N2O (±0.7 kcal/mol)

| isomer | relative enthalpy (kcal/mol) |
| --- | --- |
| COCc1cc(-c2ccc(C)cc2)n[nH]1 | 0.0 |
| C#CCCC(=N)OCc1ccc(N)cc1 | 25.5 |
| O/N=C/[C@@H]1CC[C@H]1/C=N/c1ccccc1 | 46.9 |

C10H12N2 (±0.2 kcal/mol)

| isomer | relative enthalpy (kcal/mol) |
| --- | --- |
| c1cnc2c(n1)C[C@H]1CC[C@H]1C2 | 0.0 |
| c1cnc2c(n1)C[C@@H]1CC[C@H]1C2 | 6.0 |

C9H14N4O (±0.2 kcal/mol)

| isomer | relative enthalpy (kcal/mol) |
| --- | --- |
| C(=N\[C@@H]1CCCOCC1)/c1nnc[nH]1 | 0.0 |
| C(=N/[C@@H]1CCCOCC1)/c1nnc[nH]1 | 7.4 |

C8H10O3 (±0.2 kcal/mol)

| isomer | relative enthalpy (kcal/mol) |
| --- | --- |
| COC(=O)/C=C/[C@@H]1C[C@H]1C=O | 0.0 |
| COC(=O)/C=C\[C@@H]1C[C@H]1C=O | 1.9 |
| COC(=O)/C=C/[C@@H]1C[C@@H]1C=O | 2.0 |
| COC(=O)/C=C\[C@@H]1C[C@@H]1C=O | 2.0 |

C8H17NO (±0.2 kcal/mol)

| isomer | relative enthalpy (kcal/mol) |
| --- | --- |
| CC[C@@H]1CCNC[C@@H]1OC | 0.0 |
| CC[C@@H]1CCNC[C@H]1OC | 0.1 |

C5H9BO3S (±0.2 kcal/mol)

| isomer | relative enthalpy (kcal/mol) |
| --- | --- |
| C[S@@](=O)C1=C[C@@H](B(O)O)C1 | 0.0 |
| C[S@@](=O)C1=C[C@H](B(O)O)C1 | 1.1 |

C14H25ClN2Si (±0.3 kcal/mol)

| isomer | relative enthalpy (kcal/mol) |
| --- | --- |
| C[Si](C)(C)[C@@H]([C@H]1CCCCC[C@@H]1Cl)n1ccnc1 | 0.0 |
| C[Si](C)(C)[C@@H]([C@@H]1CCCCC[C@@H]1Cl)n1ccnc1 | 0.2 |
| C[Si](C)(C)[C@@H]([C@H]1CCCCC[C@H]1Cl)n1ccnc1 | 0.7 |
| C[Si](C)(C)[C@@H]([C@@H]1CCCCC[C@H]1Cl)n1ccnc1 | 2.5 |